Calculated electron affinities of radicals (gas phase, 298.15 K, ±0.02 eV)

radical: anion; electron affinity (eV)
[C]#CCNc1cccc(Br)c1: [C-]#CCNc1cccc(Br)c1; 3.413
C#CC[N]c1cccc(Br)c1: C#CC[N-]c1cccc(Br)c1; 2.233
[C]#CCNc1cccc(C(=O)O)c1: [C-]#CCNc1cccc(C(=O)O)c1; 3.398
C#CC[N]c1cccc(C(=O)O)c1: C#CC[N-]c1cccc(C(=O)O)c1; 2.165
C#CCNc1cccc(C([O])=O)c1: C#CCNc1cccc(C(=O)[O-])c1; 3.594
[C]#CCNc1cccc(C(=O)OC)c1: [C-]#CCNc1cccc(C(=O)OC)c1; 3.366
C#CC[N]c1cccc(C(=O)OC)c1: C#CC[N-]c1cccc(C(=O)OC)c1; 2.128
[C]#CCNc1cccc(C(C)(C)C)c1: [C-]#CCNc1cccc(C(C)(C)C)c1; 3.241
C#CC[N]c1cccc(C(C)(C)C)c1: C#CC[N-]c1cccc(C(C)(C)C)c1; 1.846
[C]#CCNc1cccc(C(C)=O)c1: [C-]#CCNc1cccc(C(C)=O)c1; 3.411
C#CC[N]c1cccc(C(C)=O)c1: C#CC[N-]c1cccc(C(C)=O)c1; 2.189
C#CCNc1cccc(C([CH2])=O)c1: C#CCNc1cccc(C([CH2-])=O)c1; 2.063
[C]#CCNc1cccc(C2CC2)c1: [C-]#CCNc1cccc(C2CC2)c1; 3.268
C#CC[N]c1cccc(C2CC2)c1: C#CC[N-]c1cccc(C2CC2)c1; 1.877